## Isomers, computed (gas phase, 298.15 K)

### C5H10F2O2 (±0.4 kcal/mol)

| isomer | ΔH relative to the lowest isomer listed (kcal/mol) |
| --- | --- |
| COC(F)(CCF)OC | 7.8 |
| COC(C)(OC)C(F)F | 12.3 |
| CO[C@@H](CO)CC(F)F | 7.8 |
| OCC(CO)CC(F)F | 0.0 |
| OCCCOCC(F)F | 10.9 |

### C15H22F3N3O3 (±1 kcal/mol)

| isomer | ΔH relative to the lowest isomer listed (kcal/mol) |
| --- | --- |
| CO[C@@H](NO)[C@@H]1C[C@H](C)[C@@](F)(COc2ccncn2)C[C@H]1C(F)F | 26.8 |
| CO[C@@]1(C)CN[C@@H]2[C@@H](C)[C@@](OCn3ccnc3)(OC(F)(F)F)C[C@@H]21 | 0.0 |
| CCOC[C@@H]1CNC[C@@H]1[C@](N)(c1ccc[nH]1)[C@@H](C=O)OC(F)(F)F | 10.6 |

### C8H10O2S2 (±0.5 kcal/mol)

| isomer | ΔH relative to the lowest isomer listed (kcal/mol) |
| --- | --- |
| CC(=O)Cc1ccc([S@@](C)=O)s1 | 16.6 |
| CSc1cccc(S(C)(=O)=O)c1 | 0.0 |
| C=C(C)c1ccc(S(C)(=O)=O)s1 | 13.2 |
| CSc1ccccc1S(C)(=O)=O | 2.2 |
| CS(=O)(=O)c1ccc(C2CC2)s1 | 24.5 |

### C7H7N5O (±0.6 kcal/mol)

| isomer | ΔH relative to the lowest isomer listed (kcal/mol) |
| --- | --- |
| c1cc(NCc2cocn2)nnn1 | 0.4 |
| c1ncc(CCc2ncno2)nn1 | 0.0 |

### C7H11NO2 (±0.2 kcal/mol)

| isomer | ΔH relative to the lowest isomer listed (kcal/mol) |
| --- | --- |
| CC(=O)C/C=C\C=N/CO | 4.6 |
| CC(=O)C/C=C/C=N\CO | 2.7 |
| CC(=O)C/C=C/C=N/CO | 0.0 |
| CC(=O)C/C=C\C=N\CO | 2.0 |

### C7H7N3O2S (±0.6 kcal/mol)

| isomer | ΔH relative to the lowest isomer listed (kcal/mol) |
| --- | --- |
| CS(=O)(=O)c1ccc(N=[N+]=[N-])cc1 | 23.4 |
| NC(=S)Nc1ccc([N+](=O)[O-])cc1 | 30.2 |
| CS(=O)(=O)c1nccc(CC#N)n1 | 0.0 |

### C11H15F3N4O2 (±0.3 kcal/mol)

| isomer | ΔH relative to the lowest isomer listed (kcal/mol) |
| --- | --- |
| CO[C@@H]1C[C@@H](CCc2cncnn2)[C@H](OC(F)(F)F)N1 | 2.5 |
| CO[C@@H]1C[C@H](CCc2cncnn2)[C@H](OC(F)(F)F)N1 | 1.2 |
| CO[C@@H]1C[C@H](CCc2cncnn2)[C@@H](OC(F)(F)F)N1 | 1.8 |
| CO[C@@H]1C[C@@H](CCc2cncnn2)[C@@H](OC(F)(F)F)N1 | 0.0 |

### C17H28O4 (±0.3 kcal/mol)

| isomer | ΔH relative to the lowest isomer listed (kcal/mol) |
| --- | --- |
| O=C(C[C@@H]1COCCC[C@@H]1O)[C@H]1CCO[C@@H]2CCC[C@@H]2C1 | 1.8 |
| O=C(C[C@@H]1COCCC[C@@H]1O)[C@@H]1CCO[C@@H]2CCC[C@H]2C1 | 0.6 |
| O=C(C[C@@H]1COCCC[C@@H]1O)[C@@H]1CCO[C@@H]2CCC[C@@H]2C1 | 0.0 |
| O=C(C[C@@H]1COCCC[C@@H]1O)[C@H]1CCO[C@H]2CCC[C@@H]2C1 | 0.9 |